Calculated torsional energies (gas phase, the rest relaxed at each angle, atoms numbered as in the SMILES, hydrogens last, ±0.4 kJ/mol)

**c1csc(-c2ccncc2)c1**

S3-C4-C5-C6 angle (degrees),relative energy (kJ/mol)
0,0.4
30,0.1
60,6.1
90,12.2
120,6.2
150,0.2
180,0.4
210,0.2
240,6.2
270,12.2
300,6.1
330,0.1

**COc1ccc(C2C=CCC=C2)cc1**

C1-O2-C3-C4 angle (degrees),relative energy (kJ/mol)
0,0.4
30,4.7
60,11.2
90,12.5
120,11.5
150,4.8
180,0.0
210,4.8
240,11.5
270,12.5
300,11.2
330,4.7

**C=C/C=C/C=C**

C1-C2-C3-C4 angle (degrees),relative energy (kJ/mol)
0,14.1
30,13.0
60,18.3
90,27.9
120,23.7
150,7.2
180,0.0
210,7.2
240,23.7
270,27.9
300,18.3
330,13.0

**O=[N+]([O-])c1ccc(N2CCCO2)cc1**

O1-N2-C4-C5 angle (degrees),relative energy (kJ/mol)
0,0.0
30,4.5
60,17.8
90,27.2
120,17.7
150,4.5
180,0.0
210,4.5
240,17.7
270,27.2
300,17.8
330,4.5

**CN(C)CN=C=S**

C1-N2-C4-N5 angle (degrees),relative energy (kJ/mol)
0,36.3
30,16.5
60,0.0
90,10.1
120,25.7
150,16.4
180,12.2
210,16.4
240,25.7
270,10.1
300,0.0
330,16.5